**Bond dissociation enthalpy by substituent, calculated (gas phase, 298.15 K, machine-learned potential, ±2 kJ/mol)**

substituent	molecule	product	bond dissociation enthalpy (kJ/mol)
acetamido	CC(=O)NNC(=O)N[Si](C)(C)C	CC(=O)N[N]C(=O)N[Si](C)(C)C + [H]	332
methylthio	CSNC(=O)N[Si](C)(C)C	CS[N]C(=O)N[Si](C)(C)C + [H]	361
aminomethyl	C[Si](C)(C)NC(=O)NCN	C[Si](C)(C)NC(=O)[N]CN + [H]	434
hydroxymethyl	C[Si](C)(C)NC(=O)NCO	C[Si](C)(C)NC(=O)[N]CO + [H]	439
silyl	C[Si](C)(C)NC(=O)N[SiH3]	C[Si](C)(C)NC(=O)[N][SiH3] + [H]	461